Enthalpies of homolysis, computed (gas phase, 298.15 K, machine-learned potential, ±0.5 kcal/mol)

FC(F)(F)N1CCC(Cc2ccccc2)C1

{"bond": "C-F", "radicals_formed": "[F] (fluorine atom) + F[C](F)N1CCC(Cc2ccccc2)C1", "enthalpy_of_homolysis_kcal_per_mol": 124.9}
{"bond": "C-H", "radicals_formed": "FC(F)(F)N1CCC(Cc2cc[c]cc2)C1 + [H] (hydrogen atom)", "enthalpy_of_homolysis_kcal_per_mol": 113.0}
{"bond": "C-H", "radicals_formed": "FC(F)(F)N1CCC(Cc2c[c]ccc2)C1 + [H] (hydrogen atom)", "enthalpy_of_homolysis_kcal_per_mol": 112.6}
{"bond": "C-H", "radicals_formed": "FC(F)(F)N1CCC(Cc2[c]cccc2)C1 + [H] (hydrogen atom)", "enthalpy_of_homolysis_kcal_per_mol": 112.5}
{"bond": "C-C", "radicals_formed": "[CH2]C1CCN(C(F)(F)F)C1 + [c]1ccccc1 (phenyl radical)", "enthalpy_of_homolysis_kcal_per_mol": 103.2}
{"bond": "C-H", "radicals_formed": "FC(F)(F)N1C[CH]C(Cc2ccccc2)C1 + [H] (hydrogen atom)", "enthalpy_of_homolysis_kcal_per_mol": 98.1}
{"bond": "C-H", "radicals_formed": "FC(F)(F)N1CC[C](Cc2ccccc2)C1 + [H] (hydrogen atom)", "enthalpy_of_homolysis_kcal_per_mol": 96.4}
{"bond": "C-N", "radicals_formed": "F[C](F)F + c1ccc(CC2CC[N]C2)cc1", "enthalpy_of_homolysis_kcal_per_mol": 95.0}
{"bond": "C-H", "radicals_formed": "FC(F)(F)N1[CH]C(Cc2ccccc2)CC1 + [H] (hydrogen atom)", "enthalpy_of_homolysis_kcal_per_mol": 93.5}
{"bond": "C-H", "radicals_formed": "FC(F)(F)N1[CH]CC(Cc2ccccc2)C1 + [H] (hydrogen atom)", "enthalpy_of_homolysis_kcal_per_mol": 93.3}
{"bond": "C-H", "radicals_formed": "FC(F)(F)N1CCC([CH]c2ccccc2)C1 + [H] (hydrogen atom)", "enthalpy_of_homolysis_kcal_per_mol": 88.6}
{"bond": "C-C", "radicals_formed": "FC(F)(F)N1C[CH]CC1 + [CH2]c1ccccc1 (benzyl radical)", "enthalpy_of_homolysis_kcal_per_mol": 75.9}

FC(F)(F)N1CCC(Cl)C1

{"bond": "C-F", "radicals_formed": "[F] (fluorine atom) + F[C](F)N1CCC(Cl)C1", "enthalpy_of_homolysis_kcal_per_mol": 125.1}
{"bond": "C-H", "radicals_formed": "FC(F)(F)N1C[CH]C(Cl)C1 + [H] (hydrogen atom)", "enthalpy_of_homolysis_kcal_per_mol": 96.7}
{"bond": "C-H", "radicals_formed": "FC(F)(F)N1CC[C](Cl)C1 + [H] (hydrogen atom)", "enthalpy_of_homolysis_kcal_per_mol": 95.2}
{"bond": "C-H", "radicals_formed": "FC(F)(F)N1[CH]CC(Cl)C1 + [H] (hydrogen atom)", "enthalpy_of_homolysis_kcal_per_mol": 93.4}
{"bond": "C-N", "radicals_formed": "F[C](F)F + ClC1CC[N]C1", "enthalpy_of_homolysis_kcal_per_mol": 92.7}
{"bond": "C-H", "radicals_formed": "FC(F)(F)N1[CH]C(Cl)CC1 + [H] (hydrogen atom)", "enthalpy_of_homolysis_kcal_per_mol": 89.6}
{"bond": "C-Cl", "radicals_formed": "FC(F)(F)N1C[CH]CC1 + [Cl] (chlorine atom)", "enthalpy_of_homolysis_kcal_per_mol": 81.4}

FC(F)(F)N1CCC(S)C1

{"bond": "C-F", "radicals_formed": "[F] (fluorine atom) + F[C](F)N1CCC(S)C1", "enthalpy_of_homolysis_kcal_per_mol": 124.5}
{"bond": "C-H", "radicals_formed": "FC(F)(F)N1C[CH]C(S)C1 + [H] (hydrogen atom)", "enthalpy_of_homolysis_kcal_per_mol": 96.1}
{"bond": "C-N", "radicals_formed": "F[C](F)F + SC1CC[N]C1", "enthalpy_of_homolysis_kcal_per_mol": 94.1}
{"bond": "C-H", "radicals_formed": "FC(F)(F)N1[CH]CC(S)C1 + [H] (hydrogen atom)", "enthalpy_of_homolysis_kcal_per_mol": 93.1}
{"bond": "C-H", "radicals_formed": "FC(F)(F)N1[CH]C(S)CC1 + [H] (hydrogen atom)", "enthalpy_of_homolysis_kcal_per_mol": 92.3}
{"bond": "C-H", "radicals_formed": "FC(F)(F)N1CC[C](S)C1 + [H] (hydrogen atom)", "enthalpy_of_homolysis_kcal_per_mol": 92.1}
{"bond": "S-H", "radicals_formed": "FC(F)(F)N1CCC([S])C1 + [H] (hydrogen atom)", "enthalpy_of_homolysis_kcal_per_mol": 87.6}
{"bond": "C-S", "radicals_formed": "FC(F)(F)N1C[CH]CC1 + [SH] (sulfanyl radical)", "enthalpy_of_homolysis_kcal_per_mol": 71.7}